Heats of reaction, calculated (isolated molecules, 298.15 K, ±0.03 eV):

| reaction | type | heat of reaction (eV) |
| --- | --- | --- |
| COC(=O)CC=NCOC(C)=O + C ⇌ C=NCOC(C)=O + CCC(=O)OC | exchange of groups with methane | 0.290 |
| COC(=O)CC=NCS + ClCl ⇌ COC(=O)C(Cl)C=NCS + Cl | chlorination of a saturated carbon | -1.052 |